Conformers (computed, isolated molecules, atoms numbered as in the SMILES, hydrogens last, machine-learned potential, ±0.1 kcal/mol)

C/C(=C\Cc1ccccc1)CCO

conformer: shape | energy above the lowest (kcal/mol)
1: C2-C3-C4-C5 108°; C3-C4-C5-C6 115°; C1-C2-C11-C12 -77°; C2-C11-C12-O13 -63°; C11-C12-O13-H29 46° | 0.00
2: C2-C3-C4-C5 -112°; C3-C4-C5-C6 65°; C1-C2-C11-C12 -75°; C2-C11-C12-O13 -62°; C11-C12-O13-H29 43° | 0.53
3: C2-C3-C4-C5 -80°; C3-C4-C5-C6 125°; C1-C2-C11-C12 76°; C2-C11-C12-O13 61°; C11-C12-O13-H29 -51° | 0.62
4: C2-C3-C4-C5 -71°; C3-C4-C5-C6 133°; C1-C2-C11-C12 -79°; C2-C11-C12-O13 -64°; C11-C12-O13-H29 46° | 1.35
5: C2-C3-C4-C5 -113°; C3-C4-C5-C6 -105°; C1-C2-C11-C12 162°; C2-C11-C12-O13 -64°; C11-C12-O13-H29 54° | 1.50

O=C(O)c1cnccc1OCn1cnnc1

1: O1-C2-O3-H17 -1°; O1-C2-C4-C5 153°; C8-C9-O10-C11 -94°; C9-O10-C11-N12 68°; O10-C11-N12-C13 -97° | 0.00
2: O1-C2-O3-H17 -1°; O1-C2-C4-C5 160°; C8-C9-O10-C11 -100°; C9-O10-C11-N12 -170°; O10-C11-N12-C13 -93° | 1.59
3: O1-C2-O3-H17 2°; O1-C2-C4-C5 -23°; C8-C9-O10-C11 -64°; C9-O10-C11-N12 -78°; O10-C11-N12-C13 -85° | 2.36

C#CN1C[C@H](Br)CC1=O

conformer: shape; energy above the lowest (kcal/mol)
1: differs in other angles; 0.00
2: differs in other angles; 0.03